Computed tautomeric equilibria (gas phase, 298.15 K, ±2 kJ/mol)

| tautomer A | tautomer B | ΔH (A to B) (kJ/mol) | ΔG (A to B) (kJ/mol) |
| --- | --- | --- | --- |
| C=CC(O)CC(=O)O | C=CC(O)C=C(O)O | 97.4 | 97.9 |
| Nc1ccc(-c2cc(S)no2)cc1 | N=C1C=CC(c2cc(S)no2)=CC1 | 116.7 | 114.9 |
| Nc1ccc(-c2cc(S)no2)cc1 | Nc1ccc(-c2cc(=S)[nH]o2)cc1 | 36.2 | 37.9 |
| Nc1ccc(-c2cc(S)no2)cc1 | N=C1C=CC(c2cc(=S)[nH]o2)=CC1 | 154.9 | 155.2 |
| Nc1ccc(-c2cc(S)no2)cc1 | N=C1C=CC(=C2CC(S)=NO2)C=C1 | 142.2 | 142.7 |
| O=C(CS)c1cccc([N+](=O)[O-])c1 | O=[N+]([O-])c1cccc(C(O)C=S)c1 | 57.7 | 59.7 |
| O=C(CS)c1cccc([N+](=O)[O-])c1 | O=[N+]([O-])c1cccc(C(O)=CS)c1 | 22.1 | 23.0 |
| O=CCCCCBr | OC=CCCCBr | 35.1 | 35.8 |